Vibrations (computed, gas phase, harmonic)

C=C[P@@H]CC(=O)O, C4H7O2P:

Harmonic vibrations (cm^-1): 44, 71, 100, 157, 228, 362, 423, 537, 554, 608, 671, 700, 741, 820, 880, 909, 972, 980, 1020, 1052, 1122, 1226, 1236, 1304, 1375, 1432, 1463, 1643, 1803, 2397, 3086, 3136, 3153, 3158, 3228, 3771
Zero-point energy: 66.3 kcal/mol
Entropy at 298.15 K (vibrations below 60 cm^-1 counted as 60): 379.2 J/(mol K)
Rotational constants (GHz): 3.952, 1.340, 1.119

O=[N+]([O-])c1ccc(/N=C/C=C\[SiH3])cc1, C9H10N2O2Si:

Harmonic vibrations (cm^-1): 23, 44, 54, 74, 104, 148, 181, 241, 276, 289, 347, 391, 408, 425, 461, 522, 538, 586, 620, 637, 645, 694, 707, 750, 771, 791, 841, 864, 872, 908, 921, 966, 981, 994, 995, 1004, 1014, 1018, 1031, 1118, 1133, 1181, 1189, 1257, 1315, 1339, 1372, 1385, 1414, 1443, 1528, 1582, 1603, 1640, 1652, 1678, 2222, 2258, 2266, 3058, 3143, 3171, 3198, 3207, 3234, 3235
Zero-point energy: 108.6 kcal/mol
Entropy at 298.15 K (vibrations below 60 cm^-1 counted as 60): 484.4 J/(mol K)
Rotational constants (GHz): 1.930, 0.238, 0.221

O=[N+]([O-])c1ccc(/N=C\C=C\[SiH3])cc1, C9H10N2O2Si:

Harmonic vibrations (cm^-1): 15, 35, 58, 84, 99, 105, 167, 180, 220, 296, 303, 328, 377, 418, 470, 509, 545, 580, 625, 637, 659, 681, 717, 776, 798, 816, 832, 842, 871, 884, 942, 955, 969, 974, 982, 992, 1025, 1030, 1118, 1121, 1134, 1189, 1221, 1245, 1313, 1326, 1337, 1384, 1409, 1441, 1525, 1579, 1624, 1641, 1649, 1684, 2257, 2258, 2267, 3115, 3116, 3166, 3200, 3205, 3234, 3235
Zero-point energy: 108.4 kcal/mol
Entropy at 298.15 K (vibrations below 60 cm^-1 counted as 60): 495.1 J/(mol K)
Rotational constants (GHz): 1.063, 0.258, 0.231

CC(=O)/N=C/C=C\C(C)(C)C, C9H15NO:

Harmonic vibrations (cm^-1): 34, 54, 76, 115, 121, 183, 201, 216, 247, 264, 284, 298, 344, 378, 382, 412, 460, 510, 616, 635, 676, 759, 782, 892, 917, 951, 951, 964, 1000, 1007, 1024, 1057, 1058, 1068, 1140, 1243, 1248, 1250, 1255, 1312, 1364, 1400, 1404, 1405, 1432, 1448, 1475, 1482, 1487, 1491, 1492, 1512, 1512, 1524, 1634, 1680, 1761, 3028, 3034, 3037, 3056, 3105, 3106, 3108, 3108, 3114, 3127, 3128, 3133, 3136, 3174, 3182
Zero-point energy: 140.8 kcal/mol
Entropy at 298.15 K (vibrations below 60 cm^-1 counted as 60): 470.6 J/(mol K)
Rotational constants (GHz): 2.533, 0.461, 0.438